Proton affinities, calculated (isolated molecules, 298.15 K, ±0.5 kcal/mol)

**CN(C)C(=O)C1(Oc2c[nH]nc2NO)CN1**

| ion formed | atom | proton affinity (kcal/mol) |
| --- | --- | --- |
| CN(C)C(=O)C1(Oc2c[nH]nc2[NH2+]O)CN1 | N | 231.9 |
| CN(C)C(=O)C1(Oc2c[nH]nc2NO)C[NH2+]1 | N | 231.4 |
| CN(C)C(=O)C1(Oc2c[nH][nH+]c2NO)CN1 | N | 228.5 |
| CN(C)C(=[OH+])C1(Oc2c[nH]nc2NO)CN1 | O | 228.2 |
| CN(C)C(=O)C1([OH+]c2c[nH]nc2NO)CN1 | O | 197.9 |

**C=CC(=O)CC(C)=O**

| ion formed | atom | proton affinity (kcal/mol) |
| --- | --- | --- |
| C=CC(=[OH+])CC(C)=O | O | 209.5 |